A distorted molecule: calculated positions (Å) and forces (kJ/mol/Å, ±0.9); atoms in the order of the SMILES, hydrogens last

## B(Cc1ccco1)c1ccccc1

Energy above the relaxed shape: 754.4 kJ/mol

atom  x (Å)   y (Å)   z (Å)   Fx (kJ/mol/Å)  Fy (kJ/mol/Å)  Fz (kJ/mol/Å)
B1    1.102   -1.069  0.090   -17.1          200.5          -101.8
C2    1.570   -0.529  1.401   43.1           343.3          434.9
C3    0.125   -0.559  2.027   107.3          223.0          -8.6
C4    -0.599  -1.550  2.625   -356.7         963.9          -179.2
C5    -1.896  -0.758  2.841   -11.1          152.1          19.0
C6    -1.820  0.676   2.532   1179.9         -2028.9        -100.6
O7    -0.541  0.838   2.026   97.7           -330.8         3.3
C8    0.552   -0.120  -1.058  183.6          -267.3         -14.3
C9    0.671   1.208   -1.262  192.7          274.6          1095.6
C10   0.296   1.999   -2.211  -107.1         241.6          -213.2
C11   -0.040  1.188   -3.300  -287.5         921.2          -406.8
C12   -0.140  -0.092  -3.318  -62.8          -377.0         -643.6
C13   0.331   -0.704  -2.259  -1.2           -855.3         128.8
H14   1.197   -2.197  0.051   -34.7          -159.5         -73.6
H15   2.194   -1.150  2.145   -70.6          83.8           -146.8
H16   1.872   0.675   1.561   -54.1          -319.5         -71.3
H17   -0.450  -2.499  2.755   88.7           -491.0         62.5
H18   -2.771  -1.295  3.172   -20.4          33.0           21.9
H19   -2.256  1.388   2.584   -977.3         1457.0         127.5
H20   0.944   1.762   -0.092  -59.8          -108.8         -332.4
H21   0.140   3.131   -1.970  55.4           -223.5         -134.6
H22   -0.471  1.830   -4.204  96.6           -155.7         145.9
H23   -0.374  -0.643  -4.412  52.2           130.8          325.5
H24   0.434   -1.927  -2.379  -37.0          292.4          61.8